**Bonds broken and formed, calculated (isolated molecules, 298.15 K, bond dissociation enthalpies in kJ/mol, ±1.8 kJ/mol)**

Nc1ncn[nH]1 + F → Fc1ncn[nH]1 + N: ΔH 50.1 kJ/mol
  broken: C-N in Nc1ncn[nH]1 470.4, F-H in F 570.3
  formed: C-F in Fc1ncn[nH]1 542.0, N-H in N 448.6